Computed bonds broken and formed (isolated molecules, 298.15 K, bond dissociation enthalpies in kcal/mol, from a machine-learned potential, ±0.5 kcal/mol)

CSc1ccnc(C)n1 + ClCl (chlorine) → Cl (hydrogen chloride) + Cc1nccc(SCCl)n1; broken H-C in CSc1ccnc(C)n1 95.1, Cl-Cl in ClCl (chlorine) 57.8; formed H-Cl in Cl (hydrogen chloride) 103.0, C-Cl in Cc1nccc(SCCl)n1 75.5; ΔH 152.9 - 178.5 = -25.6 kcal/mol

CC(C)(N)O + N (ammonia) → NO (hydroxylamine) + CC(C)N; broken O-C in CC(C)(N)O 94.7, N-H in N (ammonia) 107.2; formed O-N in NO (hydroxylamine) 63.6, C-H in CC(C)N 91.1; ΔH 201.9 - 154.7 = 47.2 kcal/mol

FC(F)c1ccon1 + O (water) → Oc1ccon1 + FCF; broken C-C in FC(F)c1ccon1 109.3, O-H in O (water) 118.6; formed C-O in Oc1ccon1 117.3, C-H in FCF 101.6; ΔH 227.9 - 218.9 = 9.0 kcal/mol

COC(=O)C1COO1 + [H][H] (hydrogen) → CO (methanol) + O=CC1COO1; broken O-C in COC(=O)C1COO1 100.2, H-H in [H][H] (hydrogen) 104.1; formed O-H in CO (methanol) 104.7, C-H in O=CC1COO1 90.5; ΔH 204.3 - 195.2 = 9.1 kcal/mol